## Geometry and vibrations, computed (gas phase, Å, at the energy minimum)

### C=CC/C=C\C=C/c1ccc(OC)cc1, C14H16O

31
C=CC/C=C\C=C/c1ccc(OC)cc1 C14H16O
H 3.6001 1.5311 1.4435
H -5.5704 0.0806 0.6319
H 5.5279 0.4649 -1.9844
H -6.5044 -0.6296 -0.7018
H 3.6859 0.6224 -1.8987
C 4.6544 0.8314 -1.4655
C -3.3989 -1.3221 -0.0883
H 5.7622 1.6980 0.0760
C -1.4762 -0.0913 0.6756
H -3.0745 -3.3953 -0.4915
O -4.7030 -1.4708 -0.4406
C -5.5163 -0.3155 -0.3835
H -0.6757 -3.3207 0.1098
H -3.4199 0.7698 0.4380
C -2.8297 -0.1284 0.3440
H 1.1236 -2.1195 1.3998
C 0.7590 -1.2181 0.9198
H 0.4827 1.0444 -0.6219
C 2.2950 1.9858 -0.1930
H 3.8488 3.1002 0.7344
C 4.7726 1.5142 -0.3284
H -1.0541 0.8348 1.0398
C -0.6689 -1.2233 0.5801
H 2.0413 2.8102 -0.8485
C 3.6284 2.0591 0.4873
C -1.2747 -2.4214 0.1725
H -5.1458 0.4600 -1.0562
C 1.4164 0.9761 -0.0783
C 1.6566 -0.2421 0.6767
H 2.6706 -0.4108 1.0176
C -2.6129 -2.4741 -0.1661

Harmonic vibrations (cm^-1): 22, 27, 44, 62, 101, 114, 147, 181, 219, 241, 263, 287, 321, 369, 402, 424, 477, 514, 530, 538, 580, 620, 641, 690, 722, 766, 770, 806, 829, 838, 861, 896, 940, 958, 962, 977, 986, 991, 1013, 1024, 1030, 1081, 1085, 1112, 1129, 1183, 1195, 1206, 1213, 1223, 1258, 1280, 1291, 1325, 1336, 1347, 1348, 1393, 1441, 1447, 1477, 1480, 1492, 1507, 1517, 1552, 1616, 1641, 1660, 1689, 1691, 3021, 3032, 3064, 3090, 3144, 3146, 3155, 3157, 3158, 3172, 3177, 3180, 3194, 3206, 3220, 3242
Zero-point energy: 686 kJ/mol
Entropy at 298.15 K (vibrations below 60 cm^-1 counted as 60): 512.9 J/(mol K)
Rotational constants (GHz): 1.681, 0.209, 0.197

### C=CO[C@@H](/C=C/COC)c1ccc(C)cc1, C14H18O2

34
C=CO[C@@H](/C=C/COC)c1ccc(C)cc1 C14H18O2
C -1.5049 0.2181 -0.2785
H -2.1569 -0.2417 2.3208
C 2.0863 1.4361 -0.0885
H -1.5598 2.7015 -1.0956
C 0.4575 0.0780 -1.8739
C 1.7911 0.3202 -2.1837
C 2.6267 0.9984 -1.2976
H 0.5972 -1.4865 2.6496
O -2.3493 0.0599 -1.4154
C 0.7536 1.1987 0.2245
H 0.3518 1.5484 1.1682
H 4.4371 2.1504 -1.1658
H -0.1805 -0.4376 -2.5783
H -1.6417 -3.2581 1.9039
C -1.8917 -2.4164 2.5606
H -2.6628 3.2232 -2.4873
C -0.0721 0.5182 -0.6657
H 0.9576 -2.3708 4.1492
C -1.8953 -1.1427 1.7746
H -1.2937 -1.9587 -0.0679
H 4.2237 1.3081 -2.7019
H -2.8736 -2.5985 2.9954
C 4.0738 1.2334 -1.6264
C -2.6859 1.1905 -2.0871
H 2.1872 -0.0182 -3.1326
C 0.3529 -2.3678 3.2473
C -2.2735 2.4377 -1.8596
H 0.5801 -3.2616 2.6576
H -1.8923 1.0311 0.3431
H -3.3792 0.9546 -2.8815
H 2.7130 1.9743 0.6111
O -0.9981 -2.3678 3.6581
C -1.5713 -1.0671 0.4855
H 4.6930 0.4126 -1.2621

Harmonic vibrations (cm^-1): 2, 21, 28, 44, 68, 78, 94, 124, 149, 157, 220, 230, 251, 266, 315, 330, 348, 392, 409, 414, 480, 534, 556, 581, 640, 651, 708, 731, 766, 816, 835, 838, 855, 878, 947, 959, 968, 987, 989, 995, 998, 1008, 1026, 1040, 1065, 1098, 1130, 1144, 1176, 1186, 1198, 1213, 1220, 1239, 1243, 1262, 1305, 1312, 1326, 1333, 1354, 1363, 1372, 1402, 1418, 1441, 1447, 1477, 1496, 1497, 1500, 1502, 1519, 1553, 1625, 1664, 1678, 1724, 2997, 3001, 3028, 3038, 3062, 3093, 3105, 3128, 3142, 3146, 3151, 3160, 3172, 3177, 3179, 3197, 3205, 3272
Zero-point energy: 756 kJ/mol
Entropy at 298.15 K (vibrations below 60 cm^-1 counted as 60): 558.5 J/(mol K)
Rotational constants (GHz): 0.583, 0.346, 0.240

### C=CC(=C)C#CC, C7H8

15
C=CC(=C)C#CC C7H8
H 0.0051 2.4335 -2.6582
C -0.0033 0.0053 -0.5523
H -0.9396 -2.3419 -1.3750
C 0.8112 2.0790 -2.0186
H 0.0959 0.1816 3.4297
C 0.3678 0.9492 -1.2089
H -1.2090 -3.0555 0.3163
C -0.4334 -1.0951 0.2592
H -0.7021 -1.8122 2.2835
H 1.1321 2.9042 -1.3858
C -0.3655 -0.9525 1.7166
H 1.6476 1.7917 -2.6533
C -0.8873 -2.2303 -0.3030
C 0.0710 0.1389 2.3513
H 0.4093 1.0042 1.7984

Harmonic vibrations (cm^-1): 14, 93, 141, 156, 258, 324, 336, 454, 490, 595, 651, 708, 767, 906, 910, 937, 1010, 1052, 1054, 1058, 1099, 1318, 1350, 1417, 1426, 1459, 1491, 1492, 1628, 1678, 2302, 3048, 3122, 3124, 3153, 3157, 3168, 3250, 3257
Zero-point energy: 322 kJ/mol
Entropy at 298.15 K (vibrations below 60 cm^-1 counted as 60): 372.0 J/(mol K)
Rotational constants (GHz): 4.302, 1.634, 1.193

### C#CC[C@@H]1C[C@H]1CC, C8H12

20
C#CC[C@@H]1C[C@H]1CC C8H12
H -2.8365 -0.0310 0.8829
C -0.0296 0.5147 1.9705
H -2.0092 1.4261 0.3702
H 2.8555 -1.0749 -1.4161
C -2.3593 -0.3576 -2.2675
H 0.4773 -0.0864 2.7114
H 1.8681 -1.0841 0.8797
C 1.9446 -0.5183 -1.1994
H -0.6002 -1.2726 0.8005
C -2.0012 0.3374 0.2844
H 2.7032 0.4264 0.5858
H 0.4493 1.5134 0.0646
H -0.5119 1.4013 2.3567
H 1.9502 0.3863 -1.8076
H -2.4965 -0.6371 -3.2821
C -0.6941 -0.1940 0.8220
C -2.2126 -0.0336 -1.1156
C 0.5710 0.5737 0.5920
H 1.0907 -1.1190 -1.5125
C 1.8411 -0.1707 0.2800

Harmonic vibrations (cm^-1): 56, 86, 114, 186, 217, 288, 332, 346, 388, 447, 533, 644, 649, 761, 807, 814, 878, 926, 945, 979, 998, 1040, 1053, 1093, 1112, 1133, 1156, 1213, 1228, 1261, 1302, 1320, 1346, 1383, 1417, 1452, 1479, 1494, 1505, 1511, 1516, 2174, 3026, 3035, 3037, 3063, 3077, 3110, 3116, 3134, 3138, 3154, 3225, 3464
Zero-point energy: 462 kJ/mol
Entropy at 298.15 K (vibrations below 60 cm^-1 counted as 60): 390.8 J/(mol K)
Rotational constants (GHz): 2.654, 1.474, 1.005

### C[C@@H](COC(=O)Cc1nc2ncccc2n1C(F)F)C1CCCC1, C17H21F2N3O2

45
C[C@@H](COC(=O)Cc1nc2ncccc2n1C(F)F)C1CCCC1 C17H21F2N3O2
H -0.4315 0.7355 0.2808
H -2.0286 -4.5543 -0.6803
C 0.2163 -2.4250 0.5595
H -3.3066 -3.5823 1.1813
N 1.4144 -1.7345 0.6634
O 3.1748 1.1062 0.1570
H -0.8769 4.2788 1.4060
C -1.1598 3.2787 1.0757
H 3.3285 -1.2016 0.0675
H -0.4922 3.5066 -0.9538
C -0.6423 1.4128 -0.5547
H -2.2147 3.2994 0.8103
C -2.0630 -0.1771 -1.6345
C 2.5805 -1.9681 -0.1064
H -2.0513 -0.9545 -0.8677
C -2.2916 -3.2512 1.0054
H 1.4053 3.9826 0.5644
H -0.2406 -1.1558 -2.3424
H 2.0363 0.5034 3.1144
H -2.9283 -0.3617 -2.2694
H 3.3142 -0.3959 2.2559
H -0.9044 -0.0003 -3.4768
C 1.1734 2.9793 0.2116
C -1.5629 -3.8051 -0.0575
O 1.4878 2.0795 1.3017
C -0.5812 -1.9313 1.6042
C -0.2617 -3.3941 -0.3078
F 2.2542 -1.9896 -1.4156
C -2.1010 1.1896 -0.9545
H 1.8097 2.7357 -0.6347
N -1.8301 -2.3236 1.8430
H 0.3262 -3.7961 -1.1190
H -1.0352 2.5945 1.9150
C -0.7351 -0.1882 -2.4172
H -2.4031 1.9645 -1.6675
C -0.3062 2.8338 -0.1077
C 2.4160 1.1534 1.0952
N 0.1138 -0.9780 2.3337
C 2.3398 0.0786 2.1629
C 0.1246 0.9373 -1.7984
C 1.2790 -0.8948 1.7618
H -2.7888 1.2197 -0.1111
F 3.0933 -3.1889 0.1777
H 0.2101 1.7734 -2.4982
H 1.1386 0.6087 -1.5732

Harmonic vibrations (cm^-1): 28, 36, 42, 46, 63, 70, 81, 86, 95, 104, 147, 155, 173, 176, 213, 235, 238, 259, 276, 333, 359, 377, 385, 424, 436, 447, 498, 501, 529, 549, 593, 601, 611, 622, 643, 659, 670, 696, 775, 786, 798, 808, 821, 839, 867, 889, 900, 908, 913, 944, 950, 967, 971, 979, 988, 989, 997, 1009, 1026, 1059, 1062, 1087, 1100, 1109, 1116, 1142, 1150, 1161, 1168, 1181, 1217, 1221, 1234, 1262, 1271, 1283, 1291, 1304, 1307, 1310, 1327, 1335, 1344, 1348, 1350, 1355, 1365, 1377, 1385, 1401, 1409, 1416, 1423, 1443, 1466, 1481, 1490, 1497, 1501, 1505, 1511, 1518, 1521, 1525, 1580, 1624, 1656, 1777, 3002, 3010, 3020, 3032, 3038, 3046, 3061, 3079, 3088, 3091, 3099, 3102, 3110, 3113, 3128, 3146, 3165, 3171, 3179, 3207, 3222
Zero-point energy: 973 kJ/mol
Entropy at 298.15 K (vibrations below 60 cm^-1 counted as 60): 646.6 J/(mol K)
Rotational constants (GHz): 0.313, 0.240, 0.192

### C#C[C@@H](C=C)C[C@@H](C=C)C1CCC1, C13H18

31
C#C[C@@H](C=C)C[C@@H](C=C)C1CCC1 C13H18
C 1.5499 -0.5263 3.0707
H 1.3088 -2.1513 4.3734
H 0.3958 -2.2756 2.7764
C 0.1812 0.1360 -0.5368
C 2.0793 1.3468 -1.6434
C -2.7683 -0.4422 -2.3584
H -0.8814 -0.2764 -3.6137
H 2.2511 0.3224 1.2647
H -2.7005 -1.4311 -0.3155
C 1.0573 -1.7128 3.4190
H -0.1778 1.1553 -0.3609
H -3.6011 0.2193 -2.5844
H 1.6508 2.3081 -1.3906
H 3.0102 1.3437 -2.1922
H 1.9345 -0.7378 -1.5467
H -2.9595 -1.4176 -2.8030
H -0.0239 3.6096 2.5189
C -2.3341 -0.5778 -0.8823
C -0.8645 -0.5926 -1.3658
H 0.7633 -1.5593 0.6500
C 1.4775 0.2135 -1.2841
C 0.7781 1.5403 2.0538
H -2.5398 0.3366 -0.3233
H -0.6214 -0.6770 1.2880
C -1.3425 0.0524 -2.6853
C 0.3497 2.6407 2.2987
C 0.3560 -0.5579 0.8152
C 1.2871 0.1928 1.7689
H 2.2000 0.0013 3.7588
H -0.5422 -1.6224 -1.5489
H -1.2738 1.1392 -2.6211

Harmonic vibrations (cm^-1): 30, 58, 69, 80, 94, 99, 137, 161, 198, 235, 243, 292, 310, 395, 436, 449, 460, 539, 558, 626, 639, 652, 669, 702, 785, 801, 832, 893, 910, 938, 938, 939, 961, 967, 992, 1003, 1019, 1022, 1033, 1050, 1081, 1126, 1133, 1172, 1181, 1207, 1223, 1251, 1257, 1262, 1272, 1281, 1292, 1306, 1316, 1325, 1335, 1362, 1380, 1396, 1455, 1463, 1482, 1490, 1491, 1516, 1690, 1691, 2167, 3014, 3019, 3025, 3035, 3050, 3056, 3066, 3080, 3111, 3117, 3120, 3130, 3142, 3153, 3164, 3233, 3245, 3463
Zero-point energy: 712 kJ/mol
Entropy at 298.15 K (vibrations below 60 cm^-1 counted as 60): 502.8 J/(mol K)
Rotational constants (GHz): 1.076, 0.468, 0.418